Electron affinities of radicals, calculated (gas phase, 298.15 K, ±0.03 eV)

radical: anion; electron affinity (eV)
- CS(=O)(=O)c1cccc(NC(=O)[CH]CO)c1: CS(=O)(=O)c1cccc(NC(=O)[CH-]CO)c1; 2.484
- [CH2]S(=O)(=O)c1cccc(NC(=O)CCO)c1: [CH2-]S(=O)(=O)c1cccc(NC(=O)CCO)c1; 2.591
- CS(=O)(=O)c1cccc([N]C(=O)CCO)c1: CS(=O)(=O)c1cccc([N-]C(=O)CCO)c1; 3.492